## Bond lengths and angles (computed, isolated molecules, atoms numbered as in the SMILES, hydrogens last)

### O=C(OCCO)OCOc1ccccc1

bond: length (Å)
O1=C2: 1.203
C2-O3: 1.331
O3-C4: 1.440
C4-C5: 1.505
C5-O6: 1.412
C2-O7: 1.332
O7-C8: 1.441
C8-O9: 1.377
O9-C10: 1.377
C10:C11: 1.390
C11:C12: 1.394
C12:C13: 1.387
C13:C14: 1.393
C14:C15: 1.387
C15:C10: 1.391
C4-H16: 1.089
C4-H17: 1.088
C5-H18: 1.093
C5-H19: 1.088
O6-H20: 0.960
C8-H21: 1.085
C8-H22: 1.090
C11-H23: 1.079
C12-H24: 1.081
C13-H25: 1.080
C14-H26: 1.081
C15-H27: 1.080

angle: value (degrees)
O1-C2-O3: 126.0
O1-C2-O7: 125.6
O3-C2-O7: 108.4
C2-O3-C4: 114.4
O3-C4-C5: 105.9
C4-C5-O6: 111.9
C2-O7-C8: 113.2
O7-C8-O9: 108.0
C8-O9-C10: 117.5
O9-C10-C11: 123.8
O9-C10-C15: 115.5
C11-C10-C15: 120.7
C10-C11-C12: 119.0
C11-C12-C13: 120.8

### C#CC[C@](O)(C#N)CCl

bond: length (Å)
C1#C2: 1.204
C2-C3: 1.458
C3-C4: 1.535
C4-O5: 1.404
C4-C6: 1.483
C6#N7: 1.156
C4-C8: 1.526
C8-Cl9: 1.779
C1-H10: 1.062
C3-H11: 1.090
C3-H12: 1.089
O5-H13: 0.964
C8-H14: 1.086
C8-H15: 1.085

angle: value (degrees)
C1-C2-C3: 178.7
C2-C3-C4: 113.2
C3-C4-O5: 105.3
C3-C4-C6: 109.8
C3-C4-C8: 110.1
O5-C4-C6: 110.5
O5-C4-C8: 111.5
C6-C4-C8: 109.7
C4-C6-N7: 179.3
C4-C8-Cl9: 110.5

### CC(C)/C(=N/O)c1nnoc1N

bond: length (Å)
C1-C2: 1.526
C2-C3: 1.529
C2-C4: 1.514
C4=N5: 1.285
N5-O6: 1.418
C4-C7: 1.457
C7:N8: 1.376
N8:N9: 1.241
N9:O10: 1.482
O10:C11: 1.320
C11-N12: 1.349
C11:C7: 1.384
C1-H13: 1.090
C1-H14: 1.089
C1-H15: 1.089
C2-H16: 1.091
C3-H17: 1.088
C3-H18: 1.089
C3-H19: 1.090
O6-H20: 0.960
N12-H21: 1.005
N12-H22: 1.009

angle: value (degrees)
C1-C2-C3: 111.6
C1-C2-C4: 112.1
C3-C2-C4: 111.7
C2-C4-N5: 113.7
C2-C4-C7: 120.2
N5-C4-C7: 126.1
C4-N5-O6: 112.7
C4-C7-N8: 121.5
C4-C7-C11: 133.0
N8-C7-C11: 105.3
C7-N8-N9: 113.0
N8-N9-O10: 106.6
N9-O10-C11: 105.7
O10-C11-N12: 117.8

### CC(C)/C(=N\O)c1nnoc1N

bond: length (Å)
C1-C2: 1.530
C2-C3: 1.529
C2-C4: 1.508
C4=N5: 1.290
N5-O6: 1.405
C4-C7: 1.453
C7:N8: 1.367
N8:N9: 1.241
N9:O10: 1.513
O10:C11: 1.312
C11-N12: 1.341
C11:C7: 1.386
C1-H13: 1.088
C1-H14: 1.090
C1-H15: 1.090
C2-H16: 1.086
C3-H17: 1.089
C3-H18: 1.088
C3-H19: 1.090
O6-H20: 0.959
N12-H21: 1.002
N12-H22: 1.008

angle: value (degrees)
C1-C2-C3: 111.6
C1-C2-C4: 111.1
C3-C2-C4: 111.2
C2-C4-N5: 125.2
C2-C4-C7: 121.0
N5-C4-C7: 113.8
C4-N5-O6: 112.8
C4-C7-N8: 125.7
C4-C7-C11: 128.7
N8-C7-C11: 105.6
C7-N8-N9: 113.4
N8-N9-O10: 106.1
N9-O10-C11: 104.7
O10-C11-N12: 120.2

### CC[C@@H]1CC[C@@H]([C@H]2CO2)CC1

bond: length (Å)
C1-C2: 1.523
C2-C3: 1.526
C3-C4: 1.527
C4-C5: 1.524
C5-C6: 1.526
C6-C7: 1.500
C7-C8: 1.460
C8-O9: 1.432
C6-C10: 1.526
C10-C11: 1.525
C11-C3: 1.528
O9-C7: 1.430
C1-H12: 1.091
C1-H13: 1.089
C1-H14: 1.089
C2-H15: 1.093
C2-H16: 1.094
C3-H17: 1.098
C4-H18: 1.096
C4-H19: 1.092
C5-H20: 1.091
C5-H21: 1.096
C6-H22: 1.096
C7-H23: 1.087
C8-H24: 1.083
C8-H25: 1.082
C10-H26: 1.092
C10-H27: 1.095
C11-H28: 1.096
C11-H29: 1.091

angle: value (degrees)
C1-C2-C3: 114.4
C2-C3-C4: 110.6
C2-C3-C11: 112.4
C4-C3-C11: 109.8
C3-C4-C5: 112.3
C4-C5-C6: 111.2
C5-C6-C7: 111.0
C5-C6-C10: 110.4
C7-C6-C10: 110.7
C6-C7-C8: 121.9
C6-C7-O9: 116.5
C8-C7-O9: 59.4
C7-C8-O9: 59.3
C8-O9-C7: 61.4

### COCCP(=O)(O)O

bond: length (Å)
C1-O2: 1.415
O2-C3: 1.422
C3-C4: 1.518
C4-P5: 1.800
P5=O6: 1.461
P5-O7: 1.577
P5-O8: 1.587
C1-H9: 1.092
C1-H10: 1.092
C1-H11: 1.085
C3-H12: 1.094
C3-H13: 1.094
C4-H14: 1.090
C4-H15: 1.090
O7-H16: 0.972
O8-H17: 0.961

angle: value (degrees)
C1-O2-C3: 111.7
O2-C3-C4: 108.5
C3-C4-P5: 110.5
C4-P5-O6: 113.1
C4-P5-O7: 104.1
C4-P5-O8: 105.6
O6-P5-O7: 117.9
O6-P5-O8: 114.0
O7-P5-O8: 100.7